**Geometry and vibrations of CO/N=C/c1nnncc1NC[C@@H]1C[C@H]1C(=O)N[C@H]1CCNC1, C14H21N7O2, calculated (isolated molecules, Å, at the energy minimum)**

44
CO/N=C/c1nnncc1NC[C@@H]1C[C@H]1C(=O)N[C@H]1CCNC1 C14H21N7O2
C -3.653 0.331 -3.430
N 1.667 0.109 2.311
H -1.074 -1.883 -0.293
C 2.195 0.506 4.640
H -1.163 -3.650 -0.536
H 2.160 3.413 -0.012
H -1.514 0.311 -4.943
O -0.591 -3.109 1.310
H 2.655 2.445 -1.491
C 0.562 0.736 -1.516
C 0.906 -1.369 4.067
H -4.574 0.636 -2.939
C 1.597 -0.230 3.609
H 3.395 1.277 2.132
H 1.887 2.194 2.160
H -3.007 -0.441 -1.495
O 1.378 0.202 -2.253
N 2.122 0.154 5.915
C 2.290 1.223 0.298
C 0.973 1.572 -0.354
H 1.165 -0.487 1.665
N -0.780 0.577 -1.663
H -0.295 -3.149 3.687
H -0.697 1.611 -4.043
H -2.900 -1.620 -2.792
H 2.751 1.412 4.439
C 2.185 2.460 -0.519
C -0.595 -2.840 -0.088
C -2.770 -0.568 -2.551
C -1.496 0.875 -4.000
N 0.863 -1.681 5.367
N -2.786 1.482 -3.682
H -3.134 2.063 -4.432
H -3.913 -0.198 -4.356
H 2.805 0.395 -0.172
C 2.355 1.273 1.795
C -1.326 -0.094 -2.829
H 0.189 1.929 0.300
N 0.133 -2.116 1.942
N 1.458 -0.940 6.277
C 0.186 -2.301 3.210
H -0.645 -0.904 -3.073
H 0.421 -2.832 -0.481
H -1.385 1.222 -1.182

Frequencies (harmonic, cm-1): 12, 24, 28, 36, 49, 53, 63, 85, 94, 102, 133, 139, 155, 168, 188, 242, 243, 254, 269, 291, 308, 340, 347, 373, 399, 435, 465, 482, 490, 500, 576, 587, 612, 613, 638, 676, 686, 726, 752, 800, 819, 836, 844, 865, 891, 908, 914, 919, 925, 942, 960, 968, 972, 976, 990, 1009, 1022, 1029, 1063, 1081, 1101, 1107, 1110, 1116, 1120, 1134, 1147, 1152, 1180, 1183, 1209, 1216, 1219, 1232, 1240, 1253, 1263, 1275, 1278, 1282, 1314, 1317, 1345, 1348, 1364, 1397, 1400, 1416, 1437, 1440, 1454, 1470, 1492, 1500, 1502, 1507, 1510, 1515, 1521, 1531, 1548, 1596, 1623, 1649, 1732, 2964, 2975, 3000, 3038, 3047, 3070, 3103, 3116, 3118, 3120, 3132, 3148, 3156, 3160, 3163, 3173, 3190, 3248, 3506, 3546, 3623
Zero-point energy: 955.3 kJ/mol
Entropy at 298.15 K (vibrations below 60 cm^-1 counted as 60): 662.7 J/(mol K)
Rotational constants (GHz): 0.445, 0.126, 0.107